Tautomeric equilibria (computed, gas phase, 298.15 K, machine-learned potential, ±2 kJ/mol):

tautomer A,tautomer B,ΔH (A to B) (kJ/mol),ΔG (A to B) (kJ/mol)
CC(=O)C=CC1CC1B(O)O,CC(O)=CC=C1CC1B(O)O,79,79
CC(=O)C=CC1CC1B(O)O,C=C(O)CC=C1CC1B(O)O,100,104
CC(=O)C=CC1CC1B(O)O,CC(=O)CC=C1CC1B(O)O,41,43
CC(=O)C=CC1CC1B(O)O,C=C(O)C=CC1CC1B(O)O,50,54
CC(=O)C=CC1CC1c1ccc(C#N)cc1,C=C(O)C=CC1CC1c1ccc(C#N)cc1,44,46
CC(=O)C=CC1CC1c1ccc(C#N)cc1,CC(O)=CC=C1CC1c1ccc(C#N)cc1,74,72
CC(=O)C=CC1CC1c1ccc(C#N)cc1,CC(=O)CC=C1CC1c1ccc(C#N)cc1,45,42
CC(=O)C=CC1CC1c1ccc(C#N)cc1,C=C(O)CC=C1CC1c1ccc(C#N)cc1,95,95
CC(=O)CC1CC1C=CB(O)O,C=C(O)CC1CC1C=CB(O)O,54,52
CC(=O)CC1CC1C=CB(O)O,CC(O)=CC1CC1C=CB(O)O,42,43